Calculated acidities (gas phase, 298.15 K, machine-learned potential, ±0.02 eV)

O=C(CC(F)(F)F)NCCO:

ion formed: atom; deprotonation enthalpy (eV)
- O=C(CC(F)(F)F)[N-]CCO: N; 14.820
- O=C([CH-]C(F)(F)F)NCCO: C; 15.041
- O=C(CC(F)(F)F)NCC[O-]: O; 15.448

CC(=O)OC1CCCCC1C(F)(F)F:

- [CH2-]C(=O)OC1CCCCC1C(F)(F)F: C; 15.887

O=P(O)(O)OC1CCCC1:

- O=P([O-])(O)OC1CCCC1: O; 14.261